# Proton affinities, calculated (isolated molecules, 298.15 K, machine-learned potential, ±3 kJ/mol)

## NS(=O)(=O)c1sc(F)cc1OC(F)(F)F

{"ion_formed": "NS(=O)(=[OH+])c1sc(F)cc1OC(F)(F)F", "atom": "O", "proton_affinity_kj_per_mol": 790}

## C=CC=CCOC=C

{"ion_formed": "C=CC=CC[OH+]C=C", "atom": "O", "proton_affinity_kj_per_mol": 798}

## CCc1cnc2c(C(C)(CC)CC)onc2c1B(O)O

{"ion_formed": "CCc1c[nH+]c2c(C(C)(CC)CC)onc2c1B(O)O", "atom": "N", "proton_affinity_kj_per_mol": 928}
{"ion_formed": "CCc1cnc2c(C(C)(CC)CC)o[nH+]c2c1B(O)O", "atom": "N", "proton_affinity_kj_per_mol": 927}